**Electron affinities of radicals (calculated, gas phase, 298.15 K, machine-learned potential, ±0.03 eV)**

radical: anion; electron affinity (eV)
- [CH2]C(=O)Nc1nc(C#N)cc(C(C)(C)C)n1: [CH2-]C(=O)Nc1nc(C#N)cc(C(C)(C)C)n1; 2.346
- CC(=O)[N]c1nc(C#N)cc(C(C)(C)C)n1: CC(=O)[N-]c1nc(C#N)cc(C(C)(C)C)n1; 3.546
- [CH2]S(=O)(=O)C(Cc1cccs1)(OC)OC: [CH2-]S(=O)(=O)C(Cc1cccs1)(OC)OC; 2.392